Bond lengths and angles, computed (gas phase, atoms numbered as in the SMILES, hydrogens last)

**CC(=O)c1ccsc1**

bond: length (Å)
C1-C2: 1.507
C2=O3: 1.215
C2-C4: 1.481
C4:C5: 1.426
C5:C6: 1.361
C6:S7: 1.715
S7:C8: 1.703
C8:C4: 1.373
C1-H9: 1.090
C1-H10: 1.090
C1-H11: 1.085
C5-H12: 1.078
C6-H13: 1.077
C8-H14: 1.077

angle: value (degrees)
C1-C2-O3: 121.6
C1-C2-C4: 117.9
O3-C2-C4: 120.5
C2-C4-C5: 122.8
C2-C4-C8: 125.1
C5-C4-C8: 112.1
C4-C5-C6: 112.3
C5-C6-S7: 111.8
C6-S7-C8: 92.0
S7-C8-C4: 111.8

**CC(=O)c1cscc1C(C)=O**

bond: length (Å)
C1-C2: 1.507
C2=O3: 1.215
C2-C4: 1.482
C4:C5: 1.373
C5:S6: 1.703
S6:C7: 1.707
C7:C8: 1.367
C8-C9: 1.498
C9-C10: 1.507
C9=O11: 1.213
C8:C4: 1.437
C1-H12: 1.090
C1-H13: 1.089
C1-H14: 1.085
C5-H15: 1.077
C7-H16: 1.077
C10-H17: 1.087
C10-H18: 1.088
C10-H19: 1.087

angle: value (degrees)
C1-C2-O3: 121.4
C1-C2-C4: 118.0
O3-C2-C4: 120.6
C2-C4-C5: 122.7
C2-C4-C8: 125.2
C5-C4-C8: 111.7
C4-C5-S6: 112.3
C5-S6-C7: 91.8
S6-C7-C8: 112.5
C7-C8-C9: 118.4
C7-C8-C4: 111.6
C9-C8-C4: 129.8
C8-C9-C10: 119.8
C8-C9-O11: 119.0

**CC(=O)c1cscc1C(F)(F)F**

bond: length (Å)
C1-C2: 1.509
C2=O3: 1.212
C2-C4: 1.487
C4:C5: 1.372
C5:S6: 1.702
S6:C7: 1.706
C7:C8: 1.364
C8-C9: 1.501
C9-F10: 1.345
C9-F11: 1.332
C9-F12: 1.331
C8:C4: 1.436
C1-H13: 1.085
C1-H14: 1.090
C1-H15: 1.090
C5-H16: 1.077
C7-H17: 1.076

angle: value (degrees)
C1-C2-O3: 121.5
C1-C2-C4: 117.6
O3-C2-C4: 121.0
C2-C4-C5: 122.9
C2-C4-C8: 126.1
C5-C4-C8: 111.0
C4-C5-S6: 112.7
C5-S6-C7: 91.8
S6-C7-C8: 112.1
C7-C8-C9: 120.6
C7-C8-C4: 112.4
C9-C8-C4: 127.0
C8-C9-F10: 109.9
C8-C9-F11: 112.4

**CC(=O)c1cscc1N**

bond: length (Å)
C1-C2: 1.508
C2=O3: 1.222
C2-C4: 1.470
C4:C5: 1.377
C5:S6: 1.692
S6:C7: 1.713
C7:C8: 1.372
C8-N9: 1.380
C8:C4: 1.440
C1-H10: 1.090
C1-H11: 1.085
C1-H12: 1.089
C5-H13: 1.077
C7-H14: 1.077
N9-H15: 1.004
N9-H16: 1.008

angle: value (degrees)
C1-C2-O3: 120.6
C1-C2-C4: 118.1
O3-C2-C4: 121.3
C2-C4-C5: 123.8
C2-C4-C8: 124.2
C5-C4-C8: 111.9
C4-C5-S6: 112.3
C5-S6-C7: 92.3
S6-C7-C8: 112.0
C7-C8-N9: 125.5
C7-C8-C4: 111.5
N9-C8-C4: 122.9

**CC(C)(C)c1ccsc1**

bond: length (Å)
C1-C2: 1.525
C2-C3: 1.532
C2-C4: 1.532
C2-C5: 1.513
C5:C6: 1.431
C6:C7: 1.364
C7:S8: 1.710
S8:C9: 1.713
C9:C5: 1.369
C1-H10: 1.090
C1-H11: 1.090
C1-H12: 1.090
C3-H13: 1.090
C3-H14: 1.091
C3-H15: 1.090
C4-H16: 1.090
C4-H17: 1.090
C4-H18: 1.091
C6-H19: 1.080
C7-H20: 1.077
C9-H21: 1.076

angle: value (degrees)
C1-C2-C3: 109.0
C1-C2-C4: 108.9
C1-C2-C5: 111.2
C3-C2-C4: 109.3
C3-C2-C5: 109.2
C4-C2-C5: 109.2
C2-C5-C6: 123.3
C2-C5-C9: 125.8
C6-C5-C9: 111.0
C5-C6-C7: 113.2
C6-C7-S8: 111.5
C7-S8-C9: 91.8
S8-C9-C5: 112.5

**CC(C)(C)c1cscc1Br**

bond: length (Å)
C1-C2: 1.533
C2-C3: 1.533
C2-C4: 1.529
C2-C5: 1.519
C5:C6: 1.371
C6:S7: 1.709
S7:C8: 1.704
C8:C9: 1.364
C9-Br10: 1.887
C9:C5: 1.437
C1-H11: 1.090
C1-H12: 1.091
C1-H13: 1.087
C3-H14: 1.087
C3-H15: 1.091
C3-H16: 1.090
C4-H17: 1.090
C4-H18: 1.090
C4-H19: 1.090
C6-H20: 1.076
C8-H21: 1.076

angle: value (degrees)
C1-C2-C3: 110.3
C1-C2-C4: 107.8
C1-C2-C5: 110.2
C3-C2-C4: 107.8
C3-C2-C5: 110.2
C4-C2-C5: 110.3
C2-C5-C6: 123.6
C2-C5-C9: 127.4
C6-C5-C9: 109.0
C5-C6-S7: 113.8
C6-S7-C8: 91.7
S7-C8-C9: 111.0
C8-C9-Br10: 118.9
C8-C9-C5: 114.5